Computed torsional energies (isolated molecules, the rest relaxed at each angle, atoms numbered as in the SMILES, hydrogens last, ±0.004 eV)

**NC(=O)N1CCCO1**

{"n1_c2_n4_c5_angle_degrees": 0, "relative_energy_ev": 0.457}
{"n1_c2_n4_c5_angle_degrees": 30, "relative_energy_ev": 0.310}
{"n1_c2_n4_c5_angle_degrees": 60, "relative_energy_ev": 0.226}
{"n1_c2_n4_c5_angle_degrees": 90, "relative_energy_ev": 0.276}
{"n1_c2_n4_c5_angle_degrees": 120, "relative_energy_ev": 0.113}
{"n1_c2_n4_c5_angle_degrees": 150, "relative_energy_ev": 0.000}
{"n1_c2_n4_c5_angle_degrees": 180, "relative_energy_ev": 0.140}
{"n1_c2_n4_c5_angle_degrees": 210, "relative_energy_ev": 0.000}
{"n1_c2_n4_c5_angle_degrees": 240, "relative_energy_ev": 0.113}
{"n1_c2_n4_c5_angle_degrees": 270, "relative_energy_ev": 0.276}
{"n1_c2_n4_c5_angle_degrees": 300, "relative_energy_ev": 0.226}
{"n1_c2_n4_c5_angle_degrees": 330, "relative_energy_ev": 0.310}

**FC(F)[C@@H]1CSCS1**

{"f1_c2_c4_c5_angle_degrees": 0, "relative_energy_ev": 0.221}
{"f1_c2_c4_c5_angle_degrees": 30, "relative_energy_ev": 0.132}
{"f1_c2_c4_c5_angle_degrees": 60, "relative_energy_ev": 0.075}
{"f1_c2_c4_c5_angle_degrees": 90, "relative_energy_ev": 0.192}
{"f1_c2_c4_c5_angle_degrees": 120, "relative_energy_ev": 0.328}
{"f1_c2_c4_c5_angle_degrees": 150, "relative_energy_ev": 0.250}
{"f1_c2_c4_c5_angle_degrees": 180, "relative_energy_ev": 0.136}
{"f1_c2_c4_c5_angle_degrees": 210, "relative_energy_ev": 0.167}
{"f1_c2_c4_c5_angle_degrees": 240, "relative_energy_ev": 0.214}
{"f1_c2_c4_c5_angle_degrees": 270, "relative_energy_ev": 0.110}
{"f1_c2_c4_c5_angle_degrees": 300, "relative_energy_ev": 0.000}
{"f1_c2_c4_c5_angle_degrees": 330, "relative_energy_ev": 0.094}

**Clc1ccc(-c2cc(C3CCC3)[nH]n2)cc1**

{"c4_c5_c6_c7_angle_degrees": 0, "relative_energy_ev": 0.000}
{"c4_c5_c6_c7_angle_degrees": 30, "relative_energy_ev": 0.016}
{"c4_c5_c6_c7_angle_degrees": 60, "relative_energy_ev": 0.100}
{"c4_c5_c6_c7_angle_degrees": 90, "relative_energy_ev": 0.172}
{"c4_c5_c6_c7_angle_degrees": 120, "relative_energy_ev": 0.097}
{"c4_c5_c6_c7_angle_degrees": 150, "relative_energy_ev": 0.015}
{"c4_c5_c6_c7_angle_degrees": 180, "relative_energy_ev": 0.000}
{"c4_c5_c6_c7_angle_degrees": 210, "relative_energy_ev": 0.015}
{"c4_c5_c6_c7_angle_degrees": 240, "relative_energy_ev": 0.097}
{"c4_c5_c6_c7_angle_degrees": 270, "relative_energy_ev": 0.172}
{"c4_c5_c6_c7_angle_degrees": 300, "relative_energy_ev": 0.100}
{"c4_c5_c6_c7_angle_degrees": 330, "relative_energy_ev": 0.016}

**C#C/C=C/C(=O)O**

{"c3_c4_c5_o6_angle_degrees": 0, "relative_energy_ev": 0.000}
{"c3_c4_c5_o6_angle_degrees": 30, "relative_energy_ev": 0.054}
{"c3_c4_c5_o6_angle_degrees": 60, "relative_energy_ev": 0.188}
{"c3_c4_c5_o6_angle_degrees": 90, "relative_energy_ev": 0.283}
{"c3_c4_c5_o6_angle_degrees": 120, "relative_energy_ev": 0.186}
{"c3_c4_c5_o6_angle_degrees": 150, "relative_energy_ev": 0.062}
{"c3_c4_c5_o6_angle_degrees": 180, "relative_energy_ev": 0.018}
{"c3_c4_c5_o6_angle_degrees": 210, "relative_energy_ev": 0.062}
{"c3_c4_c5_o6_angle_degrees": 240, "relative_energy_ev": 0.186}
{"c3_c4_c5_o6_angle_degrees": 270, "relative_energy_ev": 0.283}
{"c3_c4_c5_o6_angle_degrees": 300, "relative_energy_ev": 0.188}
{"c3_c4_c5_o6_angle_degrees": 330, "relative_energy_ev": 0.054}